# Reaction energies, calculated (isolated molecules, 298.15 K, from a machine-learned potential, ±4 kJ/mol)

{"reaction": "CS(=O)(=O)C(F)NC(=O)c1cccc(Cl)c1 + Cl ⇌ CS(=O)(=O)C(F)NC(=O)c1ccccc1 + ClCl", "type": "reverse of the chlorination of the aromatic ring", "heat_of_reaction_kj_per_mol": 118.0}
{"reaction": "CS(=O)(=O)C(F)NC(=O)c1ccccc1[N+](=O)[O-] + O ⇌ CS(=O)(=O)C(F)NC(=O)c1ccccc1 + O[N+](=O)[O-]", "type": "reverse of the nitration of the aromatic ring with nitric acid", "heat_of_reaction_kj_per_mol": 99.7}
{"reaction": "CS(=O)(=O)C(F)NC(=O)c1ccccc1Cl + Cl ⇌ CS(=O)(=O)C(F)NC(=O)c1ccccc1 + ClCl", "type": "reverse of the chlorination of the aromatic ring", "heat_of_reaction_kj_per_mol": 104.9}
{"reaction": "CS(=O)(=O)C(F)NC=O + Cc1ccccc1 ⇌ CS(=O)(=O)C(F)NC(=O)c1ccccc1 + C", "type": "reverse of the exchange of groups with methane", "heat_of_reaction_kj_per_mol": -40.9}
{"reaction": "CS(=O)(=O)C(N)F + O=C(O)c1ccccc1 ⇌ CS(=O)(=O)C(F)NC(=O)c1ccccc1 + O", "type": "reverse of the hydrolysis of the C(=O)-N bond", "heat_of_reaction_kj_per_mol": -3.5}
{"reaction": "CS(=O)(=O)C(F)NC(=O)c1ccc([N+](=O)[O-])cc1 + O ⇌ CS(=O)(=O)C(F)NC(=O)c1ccccc1 + O[N+](=O)[O-]", "type": "reverse of the nitration of the aromatic ring with nitric acid", "heat_of_reaction_kj_per_mol": 119.5}
{"reaction": "O=C(NC(F)S(=O)(=O)CCl)c1ccccc1 + Cl ⇌ CS(=O)(=O)C(F)NC(=O)c1ccccc1 + ClCl", "type": "reverse of the chlorination of a saturated carbon", "heat_of_reaction_kj_per_mol": 91.3}
{"reaction": "CS(=O)(=O)C(F)(Cl)NC(=O)c1ccccc1 + Cl ⇌ CS(=O)(=O)C(F)NC(=O)c1ccccc1 + ClCl", "type": "reverse of the chlorination of a saturated carbon", "heat_of_reaction_kj_per_mol": 91.0}
{"reaction": "CC(NC(=O)c1ccccc1)S(C)(=O)=O + O=CO ⇌ CS(=O)(=O)C(NC(=O)c1ccccc1)C(=O)O + C", "type": "reverse of the exchange of groups with methane", "heat_of_reaction_kj_per_mol": -16.7}
{"reaction": "O=C(NC(C(=O)O)S(=O)(=O)CCl)c1ccccc1 + Cl ⇌ CS(=O)(=O)C(NC(=O)c1ccccc1)C(=O)O + ClCl", "type": "reverse of the chlorination of a saturated carbon", "heat_of_reaction_kj_per_mol": 87.2}
{"reaction": "CS(=O)(=O)C(NC(=O)c1ccc(Cl)cc1)C(=O)O + Cl ⇌ CS(=O)(=O)C(NC(=O)c1ccccc1)C(=O)O + ClCl", "type": "reverse of the chlorination of the aromatic ring", "heat_of_reaction_kj_per_mol": 113.2}
{"reaction": "CS(=O)(=O)CNC(=O)c1ccccc1 + O=C=O ⇌ CS(=O)(=O)C(NC(=O)c1ccccc1)C(=O)O", "type": "reverse of the loss of carbon dioxide", "heat_of_reaction_kj_per_mol": 36.7}
{"reaction": "CS(=O)(=O)C(N)C(=O)O + O=C(O)c1ccccc1 ⇌ CS(=O)(=O)C(NC(=O)c1ccccc1)C(=O)O + O", "type": "reverse of the hydrolysis of the C(=O)-N bond", "heat_of_reaction_kj_per_mol": -19.5}
{"reaction": "CS(=O)(=O)C(NC(=O)c1cccc([N+](=O)[O-])c1)C(=O)O + O ⇌ CS(=O)(=O)C(NC(=O)c1ccccc1)C(=O)O + O[N+](=O)[O-]", "type": "reverse of the nitration of the aromatic ring with nitric acid", "heat_of_reaction_kj_per_mol": 118.5}
{"reaction": "CNC(=O)C(NC(=O)c1ccccc1)S(C)(=O)=O + O ⇌ CS(=O)(=O)C(NC(=O)c1ccccc1)C(=O)O + CN", "type": "reverse of the condensation of the acid with methylamine", "heat_of_reaction_kj_per_mol": 52.8}
{"reaction": "CS(=O)(=O)C(Cl)(NC(=O)c1ccccc1)C(=O)O + Cl ⇌ CS(=O)(=O)C(NC(=O)c1ccccc1)C(=O)O + ClCl", "type": "reverse of the chlorination of a saturated carbon", "heat_of_reaction_kj_per_mol": 85.4}
{"reaction": "O=C(NC(C(F)(F)F)S(=O)(=O)CCl)c1ccccc1 + Cl ⇌ CS(=O)(=O)C(NC(=O)c1ccccc1)C(F)(F)F + ClCl", "type": "reverse of the chlorination of a saturated carbon", "heat_of_reaction_kj_per_mol": 90.1}
{"reaction": "CS(=O)(=O)C(Cl)(NC(=O)c1ccccc1)C(F)(F)F + Cl ⇌ CS(=O)(=O)C(NC(=O)c1ccccc1)C(F)(F)F + ClCl", "type": "reverse of the chlorination of a saturated carbon", "heat_of_reaction_kj_per_mol": 75.3}
{"reaction": "CS(=O)(=O)C(NC(=O)c1ccc(Cl)cc1)C(F)(F)F + Cl ⇌ CS(=O)(=O)C(NC(=O)c1ccccc1)C(F)(F)F + ClCl", "type": "reverse of the chlorination of the aromatic ring", "heat_of_reaction_kj_per_mol": 120.6}
{"reaction": "CS(=O)(=O)C(NC(=O)c1ccccc1Cl)C(F)(F)F + Cl ⇌ CS(=O)(=O)C(NC(=O)c1ccccc1)C(F)(F)F + ClCl", "type": "reverse of the chlorination of the aromatic ring", "heat_of_reaction_kj_per_mol": 108.0}
{"reaction": "CS(=O)(=O)C(NC(=O)c1ccc([N+](=O)[O-])cc1)C(F)(F)F + O ⇌ CS(=O)(=O)C(NC(=O)c1ccccc1)C(F)(F)F + O[N+](=O)[O-]", "type": "reverse of the nitration of the aromatic ring with nitric acid", "heat_of_reaction_kj_per_mol": 118.0}
{"reaction": "CS(=O)(=O)C(N)C(F)(F)F + O=C(O)c1ccccc1 ⇌ CS(=O)(=O)C(NC(=O)c1ccccc1)C(F)(F)F + O", "type": "reverse of the hydrolysis of the C(=O)-N bond", "heat_of_reaction_kj_per_mol": -8.6}
{"reaction": "CC(NC(=O)c1ccccc1)S(C)(=O)=O + FC(F)F ⇌ CS(=O)(=O)C(NC(=O)c1ccccc1)C(F)(F)F + C", "type": "reverse of the exchange of groups with methane", "heat_of_reaction_kj_per_mol": 11.5}
{"reaction": "CS(=O)(=O)C(NC(=O)c1cccc([N+](=O)[O-])c1)C(F)(F)F + O ⇌ CS(=O)(=O)C(NC(=O)c1ccccc1)C(F)(F)F + O[N+](=O)[O-]", "type": "reverse of the nitration of the aromatic ring with nitric acid", "heat_of_reaction_kj_per_mol": 117.7}
{"reaction": "CS(=O)(=O)C(NC(=O)c1ccc([N+](=O)[O-])cc1)C1CC1 + O ⇌ CS(=O)(=O)C(NC(=O)c1ccccc1)C1CC1 + O[N+](=O)[O-]", "type": "reverse of the nitration of the aromatic ring with nitric acid", "heat_of_reaction_kj_per_mol": 120.3}
{"reaction": "CS(=O)(=O)C(N)C1CC1 + O=C(O)c1ccccc1 ⇌ CS(=O)(=O)C(NC(=O)c1ccccc1)C1CC1 + O", "type": "reverse of the hydrolysis of the C(=O)-N bond", "heat_of_reaction_kj_per_mol": -17.9}
{"reaction": "CS(=O)(=O)C(NC(=O)c1ccc(Cl)cc1)C1CC1 + Cl ⇌ CS(=O)(=O)C(NC(=O)c1ccccc1)C1CC1 + ClCl", "type": "reverse of the chlorination of the aromatic ring", "heat_of_reaction_kj_per_mol": 121.1}
{"reaction": "CCCC(NC(=O)c1ccccc1)S(C)(=O)=O ⇌ CS(=O)(=O)C(NC(=O)c1ccccc1)C1CC1 + [H][H]", "type": "reverse of the opening of the three-membered ring with hydrogen", "heat_of_reaction_kj_per_mol": 153.8}
{"reaction": "CC1CC1 + CS(=O)(=O)CNC(=O)c1ccccc1 ⇌ CS(=O)(=O)C(NC(=O)c1ccccc1)C1CC1 + C", "type": "reverse of the exchange of groups with methane", "heat_of_reaction_kj_per_mol": -25.9}
{"reaction": "CC(C)C(NC(=O)c1ccccc1)S(C)(=O)=O ⇌ CS(=O)(=O)C(NC(=O)c1ccccc1)C1CC1 + [H][H]", "type": "reverse of the opening of the three-membered ring with hydrogen", "heat_of_reaction_kj_per_mol": 157.8}
{"reaction": "CS(=O)(=O)C(NC(=O)c1ccccc1[N+](=O)[O-])C1CC1 + O ⇌ CS(=O)(=O)C(NC(=O)c1ccccc1)C1CC1 + O[N+](=O)[O-]", "type": "reverse of the nitration of the aromatic ring with nitric acid", "heat_of_reaction_kj_per_mol": 97.6}
{"reaction": "CS(=O)(=O)C(NC(=O)c1ccccc1)C1(Cl)CC1 + Cl ⇌ CS(=O)(=O)C(NC(=O)c1ccccc1)C1CC1 + ClCl", "type": "reverse of the chlorination of a saturated carbon", "heat_of_reaction_kj_per_mol": 113.7}
{"reaction": "CS(=O)(=O)C(O)NC(=O)c1cccc([N+](=O)[O-])c1 + O ⇌ CS(=O)(=O)C(O)NC(=O)c1ccccc1 + O[N+](=O)[O-]", "type": "reverse of the nitration of the aromatic ring with nitric acid", "heat_of_reaction_kj_per_mol": 121.1}
{"reaction": "O=C(NC(O)S(=O)(=O)CCl)c1ccccc1 + Cl ⇌ CS(=O)(=O)C(O)NC(=O)c1ccccc1 + ClCl", "type": "reverse of the chlorination of a saturated carbon", "heat_of_reaction_kj_per_mol": 94.8}
{"reaction": "CS(=O)(=O)C(N)O + O=C(O)c1ccccc1 ⇌ CS(=O)(=O)C(O)NC(=O)c1ccccc1 + O", "type": "reverse of the hydrolysis of the C(=O)-N bond", "heat_of_reaction_kj_per_mol": -6.5}
{"reaction": "CS(=O)(=O)C(O)NC=O + Cc1ccccc1 ⇌ CS(=O)(=O)C(O)NC(=O)c1ccccc1 + C", "type": "reverse of the exchange of groups with methane", "heat_of_reaction_kj_per_mol": -39.4}
{"reaction": "CS(=O)(=O)C(O)(Cl)NC(=O)c1ccccc1 + Cl ⇌ CS(=O)(=O)C(O)NC(=O)c1ccccc1 + ClCl", "type": "reverse of the chlorination of a saturated carbon", "heat_of_reaction_kj_per_mol": 124.7}
{"reaction": "CS(=O)(=O)C(=O)NC(=O)c1ccccc1 + [H][H] ⇌ CS(=O)(=O)C(O)NC(=O)c1ccccc1", "type": "reverse of the loss of hydrogen from the alcohol", "heat_of_reaction_kj_per_mol": -72.9}
{"reaction": "CS(=O)(=O)C(O)NC(=O)c1cccc(Cl)c1 + Cl ⇌ CS(=O)(=O)C(O)NC(=O)c1ccccc1 + ClCl", "type": "reverse of the chlorination of the aromatic ring", "heat_of_reaction_kj_per_mol": 119.5}
{"reaction": "CS(=O)(=O)C(O)NC(=O)c1ccccc1[N+](=O)[O-] + O ⇌ CS(=O)(=O)C(O)NC(=O)c1ccccc1 + O[N+](=O)[O-]", "type": "reverse of the nitration of the aromatic ring with nitric acid", "heat_of_reaction_kj_per_mol": 108.2}
{"reaction": "CS(=O)(=O)C(S)NC(=O)c1cccc([N+](=O)[O-])c1 + O ⇌ CS(=O)(=O)C(S)NC(=O)c1ccccc1 + O[N+](=O)[O-]", "type": "reverse of the nitration of the aromatic ring with nitric acid", "heat_of_reaction_kj_per_mol": 117.1}
{"reaction": "CS(=O)(=O)C(N)S + O=C(O)c1ccccc1 ⇌ CS(=O)(=O)C(S)NC(=O)c1ccccc1 + O", "type": "reverse of the hydrolysis of the C(=O)-N bond", "heat_of_reaction_kj_per_mol": -11.7}
{"reaction": "O=C(NC(S)S(=O)(=O)CCl)c1ccccc1 + Cl ⇌ CS(=O)(=O)C(S)NC(=O)c1ccccc1 + ClCl", "type": "reverse of the chlorination of a saturated carbon", "heat_of_reaction_kj_per_mol": 88.8}
{"reaction": "CS(=O)(=O)C(S)(Cl)NC(=O)c1ccccc1 + Cl ⇌ CS(=O)(=O)C(S)NC(=O)c1ccccc1 + ClCl", "type": "reverse of the chlorination of a saturated carbon", "heat_of_reaction_kj_per_mol": 87.6}
{"reaction": "CS(=O)(=O)C(S)NC(=O)c1ccc(Cl)cc1 + Cl ⇌ CS(=O)(=O)C(S)NC(=O)c1ccccc1 + ClCl", "type": "reverse of the chlorination of the aromatic ring", "heat_of_reaction_kj_per_mol": 120.2}
{"reaction": "CS(=O)(=O)C(S)NC(=O)c1cccc(Cl)c1 + Cl ⇌ CS(=O)(=O)C(S)NC(=O)c1ccccc1 + ClCl", "type": "reverse of the chlorination of the aromatic ring", "heat_of_reaction_kj_per_mol": 119.1}
{"reaction": "CS(=O)(=O)C(S)NC=O + Cc1ccccc1 ⇌ CS(=O)(=O)C(S)NC(=O)c1ccccc1 + C", "type": "reverse of the exchange of groups with methane", "heat_of_reaction_kj_per_mol": -40.8}
{"reaction": "CS(=O)(=O)C(S)NC(=O)c1ccc([N+](=O)[O-])cc1 + O ⇌ CS(=O)(=O)C(S)NC(=O)c1ccccc1 + O[N+](=O)[O-]", "type": "reverse of the nitration of the aromatic ring with nitric acid", "heat_of_reaction_kj_per_mol": 118.7}
{"reaction": "CS(=O)(=O)CNC=O + Cc1ccccc1 ⇌ CS(=O)(=O)CNC(=O)c1ccccc1 + C", "type": "reverse of the exchange of groups with methane", "heat_of_reaction_kj_per_mol": -39.0}
{"reaction": "O=C(NCS(=O)(=O)CCl)c1ccccc1 + Cl ⇌ CS(=O)(=O)CNC(=O)c1ccccc1 + ClCl", "type": "reverse of the chlorination of a saturated carbon", "heat_of_reaction_kj_per_mol": 92.5}
{"reaction": "CS(=O)(=O)CNC(=O)c1ccc([N+](=O)[O-])cc1 + O ⇌ CS(=O)(=O)CNC(=O)c1ccccc1 + O[N+](=O)[O-]", "type": "reverse of the nitration of the aromatic ring with nitric acid", "heat_of_reaction_kj_per_mol": 119.6}
{"reaction": "CS(=O)(=O)C(Cl)NC(=O)c1ccccc1 + Cl ⇌ CS(=O)(=O)CNC(=O)c1ccccc1 + ClCl", "type": "reverse of the chlorination of a saturated carbon", "heat_of_reaction_kj_per_mol": 104.1}
{"reaction": "CS(=O)(=O)CN + O=C(O)c1ccccc1 ⇌ CS(=O)(=O)CNC(=O)c1ccccc1 + O", "type": "reverse of the hydrolysis of the C(=O)-N bond", "heat_of_reaction_kj_per_mol": -20.3}
{"reaction": "CS(=O)(=O)CNC(=O)c1cccc(Cl)c1 + Cl ⇌ CS(=O)(=O)CNC(=O)c1ccccc1 + ClCl", "type": "reverse of the chlorination of the aromatic ring", "heat_of_reaction_kj_per_mol": 119.6}
{"reaction": "CS(=O)(=O)CNC(=O)c1ccccc1Cl + Cl ⇌ CS(=O)(=O)CNC(=O)c1ccccc1 + ClCl", "type": "reverse of the chlorination of the aromatic ring", "heat_of_reaction_kj_per_mol": 113.0}
{"reaction": "CS(=O)(=O)CNC(=O)c1ccccc1[N+](=O)[O-] + O ⇌ CS(=O)(=O)CNC(=O)c1ccccc1 + O[N+](=O)[O-]", "type": "reverse of the nitration of the aromatic ring with nitric acid", "heat_of_reaction_kj_per_mol": 101.9}
{"reaction": "N#CC(NC(=O)c1ccccc1)SCCl + Cl ⇌ CSC(C#N)NC(=O)c1ccccc1 + ClCl", "type": "reverse of the chlorination of a saturated carbon", "heat_of_reaction_kj_per_mol": 114.1}
{"reaction": "CSC(C#N)NC(=O)c1cccc(Cl)c1 + Cl ⇌ CSC(C#N)NC(=O)c1ccccc1 + ClCl", "type": "reverse of the chlorination of the aromatic ring", "heat_of_reaction_kj_per_mol": 118.4}
{"reaction": "CSC(C#N)NC(=O)c1ccccc1[N+](=O)[O-] + O ⇌ CSC(C#N)NC(=O)c1ccccc1 + O[N+](=O)[O-]", "type": "reverse of the nitration of the aromatic ring with nitric acid", "heat_of_reaction_kj_per_mol": 105.9}
{"reaction": "CSC(NC(=O)c1ccccc1)C(N)=O ⇌ CSC(C#N)NC(=O)c1ccccc1 + O", "type": "reverse of the addition of water to the C≡N bond", "heat_of_reaction_kj_per_mol": 104.0}
{"reaction": "CC#N + CSCNC(=O)c1ccccc1 ⇌ CSC(C#N)NC(=O)c1ccccc1 + C", "type": "reverse of the exchange of groups with methane", "heat_of_reaction_kj_per_mol": 12.5}
{"reaction": "CSC(C#N)NC(=O)c1ccc(Cl)cc1 + Cl ⇌ CSC(C#N)NC(=O)c1ccccc1 + ClCl", "type": "reverse of the chlorination of the aromatic ring", "heat_of_reaction_kj_per_mol": 119.7}
{"reaction": "CSC(C#N)NC(=O)c1cccc([N+](=O)[O-])c1 + O ⇌ CSC(C#N)NC(=O)c1ccccc1 + O[N+](=O)[O-]", "type": "reverse of the nitration of the aromatic ring with nitric acid", "heat_of_reaction_kj_per_mol": 120.1}
{"reaction": "CS(=O)C(C#N)NC(=O)c1ccccc1 + O ⇌ CSC(C#N)NC(=O)c1ccccc1 + OO", "type": "reverse of the oxidation of the sulfur atom with hydrogen peroxide", "heat_of_reaction_kj_per_mol": 218.3}
{"reaction": "CSC(C)NC(=O)c1ccc(Cl)cc1 + Cl ⇌ CSC(C)NC(=O)c1ccccc1 + ClCl", "type": "reverse of the chlorination of the aromatic ring", "heat_of_reaction_kj_per_mol": 121.3}
{"reaction": "CSC(CCl)NC(=O)c1ccccc1 + Cl ⇌ CSC(C)NC(=O)c1ccccc1 + ClCl", "type": "reverse of the chlorination of a saturated carbon", "heat_of_reaction_kj_per_mol": 115.3}
{"reaction": "CSC(C)NC(=O)c1cccc([N+](=O)[O-])c1 + O ⇌ CSC(C)NC(=O)c1ccccc1 + O[N+](=O)[O-]", "type": "reverse of the nitration of the aromatic ring with nitric acid", "heat_of_reaction_kj_per_mol": 124.6}
{"reaction": "CSC(C)NC(=O)c1cccc(Cl)c1 + Cl ⇌ CSC(C)NC(=O)c1ccccc1 + ClCl", "type": "reverse of the chlorination of the aromatic ring", "heat_of_reaction_kj_per_mol": 119.5}
{"reaction": "CSC(C)NC=O + Cc1ccccc1 ⇌ CSC(C)NC(=O)c1ccccc1 + C", "type": "reverse of the exchange of groups with methane", "heat_of_reaction_kj_per_mol": -36.7}
{"reaction": "CSC(C)NC(=O)c1ccccc1[N+](=O)[O-] + O ⇌ CSC(C)NC(=O)c1ccccc1 + O[N+](=O)[O-]", "type": "reverse of the nitration of the aromatic ring with nitric acid", "heat_of_reaction_kj_per_mol": 102.6}
{"reaction": "CSC(C)N + O=C(O)c1ccccc1 ⇌ CSC(C)NC(=O)c1ccccc1 + O", "type": "reverse of the hydrolysis of the C(=O)-N bond", "heat_of_reaction_kj_per_mol": -20.1}
{"reaction": "CC(NC(=O)c1ccccc1)SCCl + Cl ⇌ CSC(C)NC(=O)c1ccccc1 + ClCl", "type": "reverse of the chlorination of a saturated carbon", "heat_of_reaction_kj_per_mol": 115.3}
{"reaction": "CCN + CSCNC(=O)c1ccccc1 ⇌ CSC(CN)NC(=O)c1ccccc1 + C", "type": "reverse of the exchange of groups with methane", "heat_of_reaction_kj_per_mol": -24.0}
{"reaction": "NCC(NC(=O)c1ccccc1)SCCl + Cl ⇌ CSC(CN)NC(=O)c1ccccc1 + ClCl", "type": "reverse of the chlorination of a saturated carbon", "heat_of_reaction_kj_per_mol": 124.1}
{"reaction": "CSC(N)CN + O=C(O)c1ccccc1 ⇌ CSC(CN)NC(=O)c1ccccc1 + O", "type": "reverse of the hydrolysis of the C(=O)-N bond", "heat_of_reaction_kj_per_mol": -15.4}
{"reaction": "CSC(NC(=O)c1ccccc1)C(N)Cl + Cl ⇌ CSC(CN)NC(=O)c1ccccc1 + ClCl", "type": "reverse of the chlorination of a saturated carbon", "heat_of_reaction_kj_per_mol": 148.2}
{"reaction": "CSC(CN)NC(=O)c1ccccc1Cl + Cl ⇌ CSC(CN)NC(=O)c1ccccc1 + ClCl", "type": "reverse of the chlorination of the aromatic ring", "heat_of_reaction_kj_per_mol": 122.1}
{"reaction": "CSC(CN)NC(=O)c1ccc(Cl)cc1 + Cl ⇌ CSC(CN)NC(=O)c1ccccc1 + ClCl", "type": "reverse of the chlorination of the aromatic ring", "heat_of_reaction_kj_per_mol": 131.9}
{"reaction": "CSC(CN)NC(=O)c1cccc([N+](=O)[O-])c1 + O ⇌ CSC(CN)NC(=O)c1ccccc1 + O[N+](=O)[O-]", "type": "reverse of the nitration of the aromatic ring with nitric acid", "heat_of_reaction_kj_per_mol": 133.0}
{"reaction": "CSC(CN)NC=O + Cc1ccccc1 ⇌ CSC(CN)NC(=O)c1ccccc1 + C", "type": "reverse of the exchange of groups with methane", "heat_of_reaction_kj_per_mol": -28.1}
{"reaction": "CSC(N)Cl + O=C(O)c1ccccc1 ⇌ CSC(Cl)NC(=O)c1ccccc1 + O", "type": "reverse of the hydrolysis of the C(=O)-N bond", "heat_of_reaction_kj_per_mol": -4.6}
{"reaction": "CSC(Cl)(Cl)NC(=O)c1ccccc1 + Cl ⇌ CSC(Cl)NC(=O)c1ccccc1 + ClCl", "type": "reverse of the chlorination of a saturated carbon", "heat_of_reaction_kj_per_mol": 85.5}
{"reaction": "CSC(Cl)NC=O + Cc1ccccc1 ⇌ CSC(Cl)NC(=O)c1ccccc1 + C", "type": "reverse of the exchange of groups with methane", "heat_of_reaction_kj_per_mol": -39.0}
{"reaction": "CSC(Cl)NC(=O)c1cccc(Cl)c1 + Cl ⇌ CSC(Cl)NC(=O)c1ccccc1 + ClCl", "type": "reverse of the chlorination of the aromatic ring", "heat_of_reaction_kj_per_mol": 119.9}
{"reaction": "CS(=O)C(Cl)NC(=O)c1ccccc1 + O ⇌ CSC(Cl)NC(=O)c1ccccc1 + OO", "type": "reverse of the oxidation of the sulfur atom with hydrogen peroxide", "heat_of_reaction_kj_per_mol": 220.9}
{"reaction": "CSC(Cl)NC(=O)c1ccc([N+](=O)[O-])cc1 + O ⇌ CSC(Cl)NC(=O)c1ccccc1 + O[N+](=O)[O-]", "type": "reverse of the nitration of the aromatic ring with nitric acid", "heat_of_reaction_kj_per_mol": 120.9}
{"reaction": "CSC(O)NC(=O)c1ccccc1 + Cl ⇌ CSC(Cl)NC(=O)c1ccccc1 + O", "type": "reverse of the exchange of chlorine for hydroxyl", "heat_of_reaction_kj_per_mol": 2.0}
{"reaction": "CSC(Cl)NC(=O)c1ccccc1Cl + Cl ⇌ CSC(Cl)NC(=O)c1ccccc1 + ClCl", "type": "reverse of the chlorination of the aromatic ring", "heat_of_reaction_kj_per_mol": 111.1}
{"reaction": "CSC(F)(Cl)NC(=O)c1ccccc1 + Cl ⇌ CSC(F)NC(=O)c1ccccc1 + ClCl", "type": "reverse of the chlorination of a saturated carbon", "heat_of_reaction_kj_per_mol": 97.7}
{"reaction": "CSC(F)NC=O + Cc1ccccc1 ⇌ CSC(F)NC(=O)c1ccccc1 + C", "type": "reverse of the exchange of groups with methane", "heat_of_reaction_kj_per_mol": -38.1}
{"reaction": "CSC(F)NC(=O)c1cccc([N+](=O)[O-])c1 + O ⇌ CSC(F)NC(=O)c1ccccc1 + O[N+](=O)[O-]", "type": "reverse of the nitration of the aromatic ring with nitric acid", "heat_of_reaction_kj_per_mol": 122.4}
{"reaction": "CSC(F)NC(=O)c1ccc([N+](=O)[O-])cc1 + O ⇌ CSC(F)NC(=O)c1ccccc1 + O[N+](=O)[O-]", "type": "reverse of the nitration of the aromatic ring with nitric acid", "heat_of_reaction_kj_per_mol": 120.9}
{"reaction": "CSC(F)NC(=O)c1cccc(Cl)c1 + Cl ⇌ CSC(F)NC(=O)c1ccccc1 + ClCl", "type": "reverse of the chlorination of the aromatic ring", "heat_of_reaction_kj_per_mol": 120.1}
{"reaction": "CSC(N)F + O=C(O)c1ccccc1 ⇌ CSC(F)NC(=O)c1ccccc1 + O", "type": "reverse of the hydrolysis of the C(=O)-N bond", "heat_of_reaction_kj_per_mol": -1.6}
{"reaction": "CS(=O)C(F)NC(=O)c1ccccc1 + O ⇌ CSC(F)NC(=O)c1ccccc1 + OO", "type": "reverse of the oxidation of the sulfur atom with hydrogen peroxide", "heat_of_reaction_kj_per_mol": 217.2}
{"reaction": "O=C(NC(F)SCCl)c1ccccc1 + Cl ⇌ CSC(F)NC(=O)c1ccccc1 + ClCl", "type": "reverse of the chlorination of a saturated carbon", "heat_of_reaction_kj_per_mol": 111.4}